## Tautomeric equilibria (computed, isolated molecules, 298.15 K, ±0.4 kcal/mol)

tautomer A   tautomer B   ΔH (A to B) (kcal/mol)  ΔG (A to B) (kcal/mol)
CCOC(O)=COO  CCOC(=O)COO  -27.6                   -26.6